Calculated forces (eV/Å, ±0.009) and positions (Å), distorted molecules. Atoms in the order of the SMILES, hydrogens last

**N#CCOC(=O)OCCl**

Energy above the relaxed shape: 1.646 eV

atom Fx Fy Fz x y z
N1 1.256 -0.276 -0.330 1.953 -2.774 -0.907
C2 -1.050 -0.656 1.167 0.936 -2.321 -1.190
C3 -1.143 2.306 -2.585 -0.418 -1.842 -1.043
O4 0.489 0.555 -2.531 -0.577 -1.127 0.249
C5 -1.163 -0.292 2.481 -0.111 0.147 0.100
O6 0.391 0.196 -0.483 0.393 0.668 -0.823
O7 -1.125 -4.312 -1.558 -0.389 0.759 1.348
C8 3.865 6.155 -0.986 0.035 1.951 1.530
Cl9 0.628 -1.178 0.779 -1.061 3.315 0.655
H10 0.463 -0.079 2.656 -0.614 -1.238 -2.063
H11 0.397 -0.976 0.993 -1.259 -2.501 -1.204
H12 -0.133 -0.602 -1.325 0.037 2.276 2.608
H13 -2.874 -0.843 1.722 1.114 2.215 0.958

**CC(=O)CN(C(=O)O)c1ccco1**

Energy above the relaxed shape: 1.464 eV

atom Fx Fy Fz x y z
C1 3.053 3.535 0.503 1.521 0.938 -1.403
C2 -4.914 -3.362 -2.040 0.462 0.385 -2.121
O3 1.189 1.273 1.635 0.400 -0.068 -3.274
C4 2.481 -2.042 0.674 -0.918 0.228 -1.370
N5 -1.277 1.792 -2.516 -0.852 0.417 0.079
C6 1.669 -4.556 -2.224 -1.194 1.638 0.649
O7 -0.096 1.753 5.085 -1.058 1.767 1.789
O8 -0.508 0.176 -2.942 -1.538 2.503 -0.230
C9 1.296 -3.025 2.212 -0.377 -0.602 0.801
C10 0.803 -0.755 -1.122 -0.209 -0.906 2.133
C11 -2.133 3.106 -5.098 0.464 -2.211 2.267
C12 0.197 0.403 -0.891 0.571 -2.638 0.976
O13 0.790 -1.610 1.509 0.074 -1.644 0.042
H14 -0.293 -0.771 0.518 1.888 0.452 -0.525
H15 0.088 -1.086 -0.356 1.246 1.982 -1.052
H16 0.239 0.007 -0.064 2.366 1.072 -2.069
H17 0.105 0.477 0.100 -1.270 -0.786 -1.603
H18 -1.896 1.885 -0.937 -1.532 0.913 -1.803
H19 -0.693 2.548 1.167 -1.735 3.257 0.253
H20 -0.467 1.055 1.554 -0.391 -0.214 2.872
H21 0.952 -1.719 2.966 0.710 -2.684 3.108
H22 -0.582 0.917 0.265 1.027 -3.531 0.511